Enthalpies of isomers, calculated (isolated molecules, 298.15 K)

C5H6F3N7O3 (±0.3 kcal/mol):

{"isomer": "NN/C(=C\\NOC(=O)O)n1nnc(C(F)(F)F)n1", "enthalpy_above_the_lowest_of_these_kcal_per_mol": 0.0}
{"isomer": "NN/C(=C/NOC(=O)O)n1nnc(C(F)(F)F)n1", "enthalpy_above_the_lowest_of_these_kcal_per_mol": 1.0}

C6H8N2O (±0.19 kcal/mol):

{"isomer": "C#CC/C=N/CC(N)=O", "enthalpy_above_the_lowest_of_these_kcal_per_mol": 0.0}
{"isomer": "C#CC/C=N\\CC(N)=O", "enthalpy_above_the_lowest_of_these_kcal_per_mol": 1.9}

C15H24N2O4S2 (±1 kcal/mol):

{"isomer": "CCO[C@H]1CC[C@H]2[C@@H]1CCC[C@@H]2S(=O)(=O)[C@H](C)Oc1csnn1", "enthalpy_above_the_lowest_of_these_kcal_per_mol": 28.4}
{"isomer": "CCOc1cc(CSC)cc(S(=O)(=O)[C@H]2NCCC[C@H]2NO)c1", "enthalpy_above_the_lowest_of_these_kcal_per_mol": 41.4}
{"isomer": "Cn1ccc(S(=O)(=O)[C@H]2CC[C@@]3(N)CCC[C@H]3[C@@H]2S(C)(=O)=O)c1", "enthalpy_above_the_lowest_of_these_kcal_per_mol": 0.0}

C5H9FOS (±0.18 kcal/mol):

{"isomer": "C/C(=C\\[S@](C)=O)CF", "enthalpy_above_the_lowest_of_these_kcal_per_mol": 0.0}
{"isomer": "C/C(=C/[S@](C)=O)CF", "enthalpy_above_the_lowest_of_these_kcal_per_mol": 0.7}